Conformers (computed, isolated molecules, atoms numbered as in the SMILES, hydrogens last, from a machine-learned potential, ±0.004 eV)

O/C=C/C=C\C=C/F

conformer,shape,energy above the lowest (eV)
1,H9-O1-C2-C3 0°; C2-C3-C4-C5 -180°; C4-C5-C6-C7 -180°,0.000
2,H9-O1-C2-C3 -179°; C2-C3-C4-C5 -180°; C4-C5-C6-C7 -180°,0.036
3,H9-O1-C2-C3 -1°; C2-C3-C4-C5 -180°; C4-C5-C6-C7 46°,0.126
4,H9-O1-C2-C3 -2°; C2-C3-C4-C5 -41°; C4-C5-C6-C7 172°,0.129
5,H9-O1-C2-C3 172°; C2-C3-C4-C5 -42°; C4-C5-C6-C7 172°,0.173

C=C[C@H](O/C=C/CC(=O)O)SC

conformer,shape,energy above the lowest (eV)
1,C1-C2-C3-O4 7°; C2-C3-O4-C5 174°; C3-O4-C5-C6 160°; C5-C6-C7-C8 126°; C6-C7-C8-O9 10°,0.000
2,C1-C2-C3-O4 6°; C2-C3-O4-C5 170°; C3-O4-C5-C6 -169°; C5-C6-C7-C8 -125°; C6-C7-C8-O9 -9°,0.015
3,C1-C2-C3-O4 8°; C2-C3-O4-C5 171°; C3-O4-C5-C6 -172°; C5-C6-C7-C8 114°; C6-C7-C8-O9 -115°,0.025
4,C1-C2-C3-O4 -5°; C2-C3-O4-C5 -70°; C3-O4-C5-C6 -178°; C5-C6-C7-C8 -116°; C6-C7-C8-O9 -81°,0.077
5,C1-C2-C3-O4 -119°; C2-C3-O4-C5 -65°; C3-O4-C5-C6 -180°; C5-C6-C7-C8 -122°; C6-C7-C8-O9 -4°,0.095

C=C[C@H](O/C=C\CC(=O)O)SC

conformer,shape,energy above the lowest (eV)
1,C1-C2-C3-O4 -6°; C2-C3-O4-C5 -71°; C3-O4-C5-C6 -173°; C5-C6-C7-C8 80°; C6-C7-C8-O9 -7°,0.000
2,C1-C2-C3-O4 -121°; C2-C3-O4-C5 -66°; C3-O4-C5-C6 -177°; C5-C6-C7-C8 79°; C6-C7-C8-O9 -5°,0.041
3,C1-C2-C3-O4 9°; C2-C3-O4-C5 76°; C3-O4-C5-C6 -168°; C5-C6-C7-C8 137°; C6-C7-C8-O9 5°,0.042
4,C1-C2-C3-O4 -122°; C2-C3-O4-C5 81°; C3-O4-C5-C6 174°; C5-C6-C7-C8 -77°; C6-C7-C8-O9 11°,0.066
5,C1-C2-C3-O4 -134°; C2-C3-O4-C5 168°; C3-O4-C5-C6 168°; C5-C6-C7-C8 -148°; C6-C7-C8-O9 -9°,0.068

O=C(NCF)OCC(F)(F)F

conformer,shape,energy above the lowest (eV)
1,O1-C2-N3-C4 12°; C2-N3-C4-F5 87°; O1-C2-O6-C7 5°; C2-O6-C7-C8 104°; O6-C7-C8-F9 -179°,0.000
2,O1-C2-N3-C4 168°; C2-N3-C4-F5 -78°; O1-C2-O6-C7 3°; C2-O6-C7-C8 105°; O6-C7-C8-F9 -60°,0.048
3,O1-C2-N3-C4 166°; C2-N3-C4-F5 -78°; O1-C2-O6-C7 -1°; C2-O6-C7-C8 169°; O6-C7-C8-F9 -62°,0.054
4,O1-C2-N3-C4 166°; C2-N3-C4-F5 -79°; O1-C2-O6-C7 -5°; C2-O6-C7-C8 -106°; O6-C7-C8-F9 -60°,0.065
5,O1-C2-N3-C4 0°; C2-N3-C4-F5 -180°; O1-C2-O6-C7 -1°; C2-O6-C7-C8 180°; O6-C7-C8-F9 -61°,0.221